Computed bonds broken and formed (gas phase, 298.15 K, bond dissociation enthalpies in kJ/mol, machine-learned potential, ±3 kJ/mol)

CC(C)(C)c1nccn1C=Nc1cccc(OC(F)(F)F)c1 + [H][H] → C + CC(C)c1nccn1C=Nc1cccc(OC(F)(F)F)c1: ΔH -52.3 kJ/mol
  broken: C-C in CC(C)(C)c1nccn1C=Nc1cccc(OC(F)(F)F)c1 315.3, H-H in [H][H] 435.4
  formed: C-H in C 438.0, C-H in CC(C)c1nccn1C=Nc1cccc(OC(F)(F)F)c1 365.0